Bonds broken and formed (calculated, gas phase, 298.15 K, bond dissociation enthalpies in kJ/mol, from a machine-learned potential, ±2 kJ/mol):

CCNCC(C)(C)C + OO (hydrogen peroxide) → CC(C)(C)CNCCO + O (water): ΔH -264.4 kJ/mol
  broken: C-H in CCNCC(C)(C)C 425.1, O-O in OO (hydrogen peroxide) 209.5
  formed: C-O in CC(C)(C)CNCCO 402.6, H-O in O (water) 496.4

CC(=O)NCOC(=O)C(O)C(C)=O + O (water) → CO (methanol) + CC(=O)NCOC(=O)C(O)C=O: ΔH 98.3 kJ/mol
  broken: C-C in CC(=O)NCOC(=O)C(O)C(C)=O 363.0, O-H in O (water) 496.4
  formed: C-O in CO (methanol) 384.1, C-H in CC(=O)NCOC(=O)C(O)C=O 377.0